Computed enthalpies of isomers (gas phase, 298.15 K)

C3H6BrNOSi (±0.17 kcal/mol)

isomer: enthalpy above the lowest of these (kcal/mol)
O=C(C[SiH3])/N=C/Br: 1.8
O=C(C[SiH3])/N=C\Br: 0.0

C13H17N (±0.6 kcal/mol)

CN(C)CC#CCCc1ccccc1: 23.5
C=CCN(C)/C=C/Cc1ccccc1: 10.2
C=C[C@@H](Cc1ccccc1)N/C=C\C: 2.1
C=C[C@@H](C)N/C=C\Cc1ccccc1: 1.9
C=C[C@@H](CC)N/C=C\c1ccccc1: 0.0

C10H20N2O (±0.6 kcal/mol)

CN(C1CCCOCCC1)[C@@H]1CN1: 45.3
CC[C@@H]1CCO[C@H]2[C@@H](CN)CN[C@@H]12: 4.2
OCC[C@@H]1C[C@@H]2CCCNC[C@@H]2N1: 3.2
CC(C)(C)[C@@]12CCN[C@@H]1OCNC2: 2.9
CC(=O)C[C@@H](C)N1CNC[C@@H](C)C1: 0.4
CCO[C@@H]1CCN[C@@H]2NCCC[C@H]21: 0.0